Effects of one substituent, computed (isolated molecules, 298.15 K, ±2 kJ/mol)

**Bond dissociation enthalpy**

substituent	molecule	product	bond dissociation enthalpy (kJ/mol)
dimethylamino	CC(=O)OCCc1cccc(N(C)C)c1	CC(=O)OCCc1cc[c]c(N(C)C)c1 + [H]	466
tert-butyl	CC(=O)OCCc1cccc(C(C)(C)C)c1	CC(=O)OCCc1cc[c]c(C(C)(C)C)c1 + [H]	467
isopropyl	CC(=O)OCCc1cccc(C(C)C)c1	CC(=O)OCCc1cc[c]c(C(C)C)c1 + [H]	470
methoxy	COc1cccc(CCOC(C)=O)c1	COc1[c]ccc(CCOC(C)=O)c1 + [H]	472
methyl	CC(=O)OCCc1cccc(C)c1	CC(=O)OCCc1cc[c]c(C)c1 + [H]	472
amino	CC(=O)OCCc1cccc(N)c1	CC(=O)OCCc1cc[c]c(N)c1 + [H]	475
hydroxy	CC(=O)OCCc1cccc(O)c1	CC(=O)OCCc1cc[c]c(O)c1 + [H]	476
methoxycarbonyl	COC(=O)c1cccc(CCOC(C)=O)c1	COC(=O)c1[c]ccc(CCOC(C)=O)c1 + [H]	476
bromo	CC(=O)OCCc1cccc(Br)c1	CC(=O)OCCc1cc[c]c(Br)c1 + [H]	478
carboxy	CC(=O)OCCc1cccc(C(=O)O)c1	CC(=O)OCCc1cc[c]c(C(=O)O)c1 + [H]	479
cyano	CC(=O)OCCc1cccc(C#N)c1	CC(=O)OCCc1cc[c]c(C#N)c1 + [H]	480
fluoro	CC(=O)OCCc1cccc(F)c1	CC(=O)OCCc1cc[c]c(F)c1 + [H]	483

substituent	molecule	product	bond dissociation enthalpy (kJ/mol)
H	CC(=O)C(=O)CP(C)C	CC(=O)[C]=O + [CH2]P(C)C	338
cyclopropyl	CP(C)CC(=O)C(=O)CC1CC1	[CH2]P(C)C + O=[C]C(=O)CC1CC1	338
chloromethyl	CP(C)CC(=O)C(=O)CCCl	[CH2]P(C)C + O=[C]C(=O)CCCl	339
trifluoromethoxy	CP(C)CC(=O)C(=O)COC(F)(F)F	[CH2]P(C)C + O=[C]C(=O)COC(F)(F)F	339
nitro	CP(C)CC(=O)C(=O)C[N+](=O)[O-]	[CH2]P(C)C + O=[C]C(=O)C[N+](=O)[O-]	340
mercapto	CP(C)CC(=O)C(=O)CS	[CH2]P(C)C + O=[C]C(=O)CS	344

**Deprotonation enthalpy**

substituent	molecule	product	deprotonation enthalpy (kJ/mol)
methylsulfonyl	CS(=O)(=O)CCCC(=O)N=[N+]=[N-]	CS(=O)(=O)CC[CH-]C(=O)N=[N+]=[N-]	1437
nitro	[N-]=[N+]=NC(=O)CCC[N+](=O)[O-]	[N-]=[N+]=NC(=O)[CH-]CC[N+](=O)[O-]	1441
chloro	[N-]=[N+]=NC(=O)CCCCl	[N-]=[N+]=NC(=O)[CH-]CCCl	1458
methylthio	CSCCCC(=O)N=[N+]=[N-]	CSCC[CH-]C(=O)N=[N+]=[N-]	1472
dimethylamino	CN(C)CCCC(=O)N=[N+]=[N-]	CN(C)CC[CH-]C(=O)N=[N+]=[N-]	1487
isopropyl	CC(C)CCCC(=O)N=[N+]=[N-]	CC(C)CC[CH-]C(=O)N=[N+]=[N-]	1487
H	CCCC(=O)N=[N+]=[N-]	CC[CH-]C(=O)N=[N+]=[N-]	1491